Calculated bond lengths and angles (gas phase, atoms numbered as in the SMILES, hydrogens last):

CN(/C=C/[SiH3])CF:

bond    length (Å)
C1-N2   1.448
N2-C3   1.383
C3=C4   1.346
C4-Si5  1.840
N2-C6   1.405
C6-F7   1.402

angle      value (degrees)
C1-N2-C3   118.4
C1-N2-C6   117.7
C3-N2-C6   117.9
N2-C3-C4   126.8
C3-C4-Si5  120.8
N2-C6-F7   112.3

CN(/C=C\[SiH3])CF:

bond    length (Å)
C1-N2   1.449
N2-C3   1.382
C3=C4   1.347
C4-Si5  1.851
N2-C6   1.406
C6-F7   1.402

angle      value (degrees)
C1-N2-C3   119.9
C1-N2-C6   116.9
C3-N2-C6   117.5
N2-C3-C4   129.6
C3-C4-Si5  134.9
N2-C6-F7   112.3

CN(/C=C\[Si](C)(C)C)CC(C)(C)C:

bond     length (Å)
C1-N2    1.441
N2-C3    1.366
C3=C4    1.356
C4-Si5   1.854
Si5-C6   1.876
Si5-C7   1.877
Si5-C8   1.872
N2-C9    1.445
C9-C10   1.538
C10-C11  1.526
C10-C12  1.526
C10-C13  1.526

angle       value (degrees)
C1-N2-C3    120.3
C1-N2-C9    119.8
C3-N2-C9    119.7
N2-C3-C4    129.3
C3-C4-Si5   135.8
C4-Si5-C6   111.3
C4-Si5-C7   117.0
C4-Si5-C8   104.6
C6-Si5-C7   108.5
C6-Si5-C8   108.1
C7-Si5-C8   106.9
N2-C9-C10   115.9
C9-C10-C11  110.1
C9-C10-C12  107.4